## Bond dissociation enthalpy by substituent, calculated (isolated molecules, 298.15 K, ±2 kJ/mol)

| substituent | molecule | product | bond dissociation enthalpy (kJ/mol) |
| --- | --- | --- | --- |
| trifluoromethyl | COC(O)(CC(F)(F)F)c1ccc(C)cc1 | C[O] + Cc1ccc([C](O)CC(F)(F)F)cc1 | 327.5 |
| methylthio | COC(O)(CSC)c1ccc(C)cc1 | C[O] + CSC[C](O)c1ccc(C)cc1 | 328.9 |
| hydroxymethyl | COC(O)(CCO)c1ccc(C)cc1 | C[O] + Cc1ccc([C](O)CCO)cc1 | 331.5 |
| H | COC(C)(O)c1ccc(C)cc1 | C[O] + C[C](O)c1ccc(C)cc1 | 331.9 |
| acetyl | COC(O)(CC(C)=O)c1ccc(C)cc1 | C[O] + CC(=O)C[C](O)c1ccc(C)cc1 | 334.2 |
| cyanomethyl | COC(O)(CCC#N)c1ccc(C)cc1 | C[O] + Cc1ccc([C](O)CCC#N)cc1 | 335.4 |

| substituent | molecule | product | bond dissociation enthalpy (kJ/mol) |
| --- | --- | --- | --- |
| isopropyl | CC(C)c1ccc(C(=O)O)[nH]1 | CC(C)c1[c]cc(C(=O)O)[nH]1 + [H] | 500.0 |
| dimethylamino | CN(C)c1ccc(C(=O)O)[nH]1 | CN(C)c1[c]cc(C(=O)O)[nH]1 + [H] | 500.1 |
| ethyl | CCc1ccc(C(=O)O)[nH]1 | CCc1[c]cc(C(=O)O)[nH]1 + [H] | 500.1 |
| benzyl | O=C(O)c1ccc(Cc2ccccc2)[nH]1 | O=C(O)c1c[c]c(Cc2ccccc2)[nH]1 + [H] | 500.3 |
| acetamido | CC(=O)Nc1ccc(C(=O)O)[nH]1 | CC(=O)Nc1[c]cc(C(=O)O)[nH]1 + [H] | 502.6 |
| methoxycarbonyl | COC(=O)c1ccc(C(=O)O)[nH]1 | COC(=O)c1[c]cc(C(=O)O)[nH]1 + [H] | 504.0 |
| methylsulfonyl | CS(=O)(=O)c1ccc(C(=O)O)[nH]1 | CS(=O)(=O)c1[c]cc(C(=O)O)[nH]1 + [H] | 505.8 |
| fluoro | O=C(O)c1ccc(F)[nH]1 | O=C(O)c1c[c]c(F)[nH]1 + [H] | 508.2 |

| substituent | molecule | product | bond dissociation enthalpy (kJ/mol) |
| --- | --- | --- | --- |
| hydroxymethyl | CSCNS(=O)(=O)CCO | CS[CH]NS(=O)(=O)CCO + [H] | 380.4 |
| cyclopropyl | CSCNS(=O)(=O)CC1CC1 | CS[CH]NS(=O)(=O)CC1CC1 + [H] | 382.7 |
| methylsulfonyl | CSCNS(=O)(=O)CS(C)(=O)=O | CS[CH]NS(=O)(=O)CS(C)(=O)=O + [H] | 383.0 |
| bromo | CSCNS(=O)(=O)CBr | CS[CH]NS(=O)(=O)CBr + [H] | 384.7 |
| methoxy | COCS(=O)(=O)NCSC | COCS(=O)(=O)N[CH]SC + [H] | 387.7 |
| isopropyl | CSCNS(=O)(=O)CC(C)C | CS[CH]NS(=O)(=O)CC(C)C + [H] | 387.9 |
| nitro | CSCNS(=O)(=O)C[N+](=O)[O-] | CS[CH]NS(=O)(=O)C[N+](=O)[O-] + [H] | 389.0 |
| phenyl | CSCNS(=O)(=O)Cc1ccccc1 | CS[CH]NS(=O)(=O)Cc1ccccc1 + [H] | 389.2 |